Computed conformers (isolated molecules, atoms numbered as in the SMILES, hydrogens last, machine-learned potential, ±0.1 kcal/mol):

NCCNCC(=O)O:

conformer	shape	relative energy (kcal/mol)
1	H9-N1-C2-C3 -77°; N1-C2-C3-N4 -60°; C2-C3-N4-C5 172°; C3-N4-C5-C6 88°; N4-C5-C6-O7 -163°; hydrogen bond O8-H···N4 1.92 Å	0.00
2	H9-N1-C2-C3 -176°; N1-C2-C3-N4 59°; C2-C3-N4-C5 -169°; C3-N4-C5-C6 68°; N4-C5-C6-O7 11°	0.86
3	H9-N1-C2-C3 -79°; N1-C2-C3-N4 -61°; C2-C3-N4-C5 171°; C3-N4-C5-C6 155°; N4-C5-C6-O7 165°; hydrogen bond O8-H···N4 1.93 Å	0.92
4	H9-N1-C2-C3 -81°; N1-C2-C3-N4 -64°; C2-C3-N4-C5 148°; C3-N4-C5-C6 -81°; N4-C5-C6-O7 170°; hydrogen bond O8-H···N1 2.13 Å; hydrogen bond O8-H···N4 2.08 Å	1.38
5	H9-N1-C2-C3 172°; N1-C2-C3-N4 -63°; C2-C3-N4-C5 -84°; C3-N4-C5-C6 -71°; N4-C5-C6-O7 -14°	1.70

C[C@@H](CN)[Si](C)(C)C:

conformer	shape	relative energy (kcal/mol)
1	C1-C2-C3-N4 70°; C2-C3-N4-H15 -67°; C1-C2-Si5-C6 77°	0.00
2	C1-C2-C3-N4 -61°; C2-C3-N4-H15 62°; C1-C2-Si5-C6 -63°	0.58
3	C1-C2-C3-N4 -62°; C2-C3-N4-H15 -173°; C1-C2-Si5-C6 177°	0.73
4	C1-C2-C3-N4 66°; C2-C3-N4-H15 -168°; C1-C2-Si5-C6 75°	1.26
5	C1-C2-C3-N4 59°; C2-C3-N4-H15 55°; C1-C2-Si5-C6 178°	1.64

NCC(=O)c1ccncc1:

conformer	shape	relative energy (kcal/mol)
1	H11-N1-C2-C3 -56°; N1-C2-C3-O4 0°; C2-C3-C5-C6 180°	0.00
2	H11-N1-C2-C3 -25°; N1-C2-C3-O4 10°; C2-C3-C5-C6 -4°	0.76
3	H11-N1-C2-C3 -176°; N1-C2-C3-O4 -110°; C2-C3-C5-C6 -6°	2.25

COc1ccc(/C=C/c2cccc(OC)c2)cc1:

conformer	shape	relative energy (kcal/mol)
1	C1-O2-C3-C4 0°; C5-C6-C7-C8 171°; C7-C8-C9-C10 165°; C12-C13-O14-C15 180°	0.00
2	C1-O2-C3-C4 0°; C5-C6-C7-C8 180°; C7-C8-C9-C10 1°; C12-C13-O14-C15 -1°	0.09
3	C1-O2-C3-C4 -1°; C5-C6-C7-C8 -179°; C7-C8-C9-C10 180°; C12-C13-O14-C15 0°	0.17
4	C1-O2-C3-C4 -180°; C5-C6-C7-C8 -1°; C7-C8-C9-C10 5°; C12-C13-O14-C15 179°	0.23
5	C1-O2-C3-C4 -179°; C5-C6-C7-C8 -15°; C7-C8-C9-C10 161°; C12-C13-O14-C15 0°	0.25

c1ccc(OC[C@@H]2CCCSC2)c(OCc2ccnnn2)c1:

conformer	shape	relative energy (kcal/mol)
1	C3-C4-O5-C6 8°; C4-O5-C6-C7 -172°; O5-C6-C7-C8 -168°; C4-C13-O14-C15 63°; C13-O14-C15-C16 -120°; C6 on C7 equatorial	0.00
2	C3-C4-O5-C6 -4°; C4-O5-C6-C7 -178°; O5-C6-C7-C8 -178°; C4-C13-O14-C15 178°; C13-O14-C15-C16 -73°; C6 on C7 equatorial	1.08
3	C3-C4-O5-C6 -2°; C4-O5-C6-C7 -179°; O5-C6-C7-C8 -172°; C4-C13-O14-C15 -179°; C13-O14-C15-C16 179°; C6 on C7 axial	1.39
4	C3-C4-O5-C6 -109°; C4-O5-C6-C7 -155°; O5-C6-C7-C8 -63°; C4-C13-O14-C15 72°; C13-O14-C15-C16 -162°; C6 on C7 equatorial	2.81
5	C3-C4-O5-C6 -65°; C4-O5-C6-C7 -78°; O5-C6-C7-C8 -65°; C4-C13-O14-C15 71°; C13-O14-C15-C16 -179°; C6 on C7 axial	3.85

O=C(Nc1ccc[nH]1)[C@@H]1CCCNC1:

conformer	shape	relative energy (kcal/mol)
1	O1-C2-N3-C4 0°; C2-N3-C4-C5 -179°; O1-C2-C9-C10 57°; C2 on C9 equatorial; hydrogen bond N8-H···O1 2.02 Å	0.00
2	O1-C2-N3-C4 0°; C2-N3-C4-C5 -180°; O1-C2-C9-C10 -121°; C2 on C9 equatorial; hydrogen bond N8-H···O1 2.02 Å	0.95
3	O1-C2-N3-C4 0°; C2-N3-C4-C5 -2°; O1-C2-C9-C10 53°; C2 on C9 equatorial	5.43
4	O1-C2-N3-C4 2°; C2-N3-C4-C5 178°; O1-C2-C9-C10 23°; hydrogen bond N8-H···O1 2.03 Å	5.84